Geometry (computed, isolated molecules, Å, at the energy minimum)

COc1noc(C(=O)O[C@H](O)/N=C\c2cncnn2)n1, C9H8N6O5:

28
COc1noc(C(=O)O[C@H](O)/N=C\c2cncnn2)n1
C 3.7961 -1.5247 2.3772
H 3.7578 -1.7744 3.4302
H 3.9429 -2.4172 1.7733
N -1.9766 -0.6983 -0.6416
H -2.8776 0.6606 2.2908
C -2.4592 -0.0529 1.5914
H 4.5969 -0.8164 2.1773
C -1.4795 -2.0102 1.1545
O 2.6674 -0.1493 -1.2358
H -1.7877 0.8397 -2.6879
C -1.5688 1.7613 -2.1498
N -1.4894 -1.8365 -0.1661
O -0.4457 1.4762 -1.2667
N -2.6592 2.1685 -1.3184
C 2.3836 -0.5457 0.8264
N 3.2944 -0.6904 -0.1060
O 0.7017 0.6753 -3.0363
C 1.4688 0.2531 -0.8291
C 0.5479 0.8248 -1.8524
C -2.4394 0.2074 0.2191
C -2.9922 1.4837 -0.3005
H -0.6453 2.4664 -3.6391
O 2.5262 -0.9298 2.0792
O -1.2670 2.8048 -2.9857
H -1.0453 -2.9382 1.4971
N 1.2165 0.0471 0.4237
N -1.9609 -1.1755 2.0794
H -3.8064 1.8906 0.2958

Rotational constants (GHz): 0.492, 0.296, 0.208

COc1noc(C)n1, C4H6N2O2:

14
COc1noc(C)n1
N 0.5294 -0.8983 0.5223
C -0.4274 -0.4633 -0.2551
H -1.2522 -2.8123 0.5183
O -1.3271 -1.2393 -0.8339
C 0.5435 1.2850 0.2513
H 0.4120 3.3493 -0.1115
C 1.0430 2.6649 0.4445
H 2.0687 2.7443 0.0912
H -0.2015 -2.9810 -0.9014
H 1.0263 2.9264 1.5002
N -0.4654 0.8912 -0.4584
H -1.9722 -3.1294 -1.0857
O 1.1940 0.2956 0.8700
C -1.1712 -2.6331 -0.5517

Rotational constants (GHz): 7.242, 1.355, 1.158

COc1noc(/N=N/c2ccccc2)n1, C9H8N4O2:

23
COc1noc(/N=N/c2ccccc2)n1
H -1.6984 1.9012 2.1573
N 0.5882 -1.7480 -1.8453
H -2.0131 -3.7640 -3.9662
C 2.0128 2.9739 2.1209
C -0.6667 2.2222 2.1645
H -0.9272 3.7759 3.6201
H -0.7987 -5.0259 -4.3172
O -0.0989 -3.5018 -3.2064
H 3.0519 3.2700 2.1128
N -0.3139 0.5214 0.5560
N 0.5089 -0.0341 -0.2121
C -0.3801 -2.6108 -2.2748
C 1.1089 3.6359 2.9540
H 1.4545 4.4396 3.5884
C 0.2390 1.5664 1.3355
C 1.5862 1.9384 1.3068
H 2.2694 1.4143 0.6559
H -1.5376 -4.9087 -2.6953
C -0.2294 3.2628 2.9749
C -0.0679 -1.0666 -0.9598
C -1.1920 -4.3537 -3.5646
N -1.5538 -2.4830 -1.7038
O -1.3420 -1.4253 -0.8017

Rotational constants (GHz): 3.161, 0.219, 0.205

COc1noc(NN)c1/C(C#CSC)=C(/N)c1cccc(F)c1, C15H15FN4O2S:

38
COc1noc(NN)c1/C(C#CSC)=C(/N)c1cccc(F)c1
C 3.5787 0.5253 2.7145
C -0.4160 0.8793 1.2316
C -0.4425 -1.9884 -1.1152
C 1.7121 1.8997 1.9995
H 3.6553 1.4593 -1.4562
H -1.3061 -4.5930 -1.5923
C 1.5161 -0.5065 1.9955
N -1.1660 1.8709 1.8300
H 3.2374 -1.5885 2.6695
H -2.3640 -2.2263 -0.6428
C -5.1331 1.5670 -2.0735
O 1.9167 0.5305 -1.0572
C -3.4810 0.3014 -0.3803
C 3.1941 0.5082 -1.6972
H -4.5421 1.1996 -2.9065
H 3.7923 -0.3164 -1.3139
H 4.5911 0.4686 3.0854
S -5.1238 0.3623 -0.7225
H -4.7516 2.5220 -1.7260
C 2.8151 -0.6131 2.4755
F 3.7289 2.8671 2.6984
H 0.9269 -1.3934 1.8138
C -0.9098 0.1302 0.2021
N -1.8623 -3.7832 -1.8287
C 0.9630 0.7500 1.7427
H -6.1723 1.6727 -2.3764
H -0.9793 2.0243 2.8065
C 3.0024 1.7588 2.4722
O 0.5179 -2.5058 -1.8892
H -1.5799 -3.4916 -2.7585
C -2.2925 0.2383 -0.1164
H 1.3111 2.8830 1.8016
N 1.5908 -1.5793 -1.9548
H -2.1462 1.8642 1.5928
C 1.1872 -0.5708 -1.2220
H 3.0784 0.3966 -2.7733
N -1.5497 -2.7659 -0.8951
C -0.0973 -0.7572 -0.6340

Rotational constants (GHz): 0.333, 0.153, 0.122

COc1noc(NN)c1/C(C#CSC)=C(\N)c1cccc(F)c1, C15H15FN4O2S:

38
COc1noc(NN)c1/C(C#CSC)=C(\N)c1cccc(F)c1
N -2.3970 -0.8459 2.2441
C 1.7548 -1.4776 -0.5345
F -3.9164 0.0488 -3.8876
C 0.2836 0.5723 1.9356
H 3.9536 0.9629 3.4364
C -2.4458 0.4520 -2.1101
H 3.4577 2.6455 3.1762
N 1.3801 1.2176 3.8515
N -1.8719 1.6627 0.4034
H 0.4890 0.4325 -4.6193
H -3.2859 0.4468 -1.4309
H -1.6619 -1.5043 2.0068
H 0.9246 0.7974 -2.2208
H -1.8455 0.0614 -5.4267
H 1.0043 -3.7807 -2.0920
H 4.5298 1.8429 1.9924
H -2.1509 -0.0498 4.0797
N -1.8841 0.1368 3.1258
C -1.6290 0.2257 -4.3819
C -1.1386 0.6397 -1.6516
C -0.0842 0.6360 -2.5679
H 2.4705 -4.7633 -1.8734
C -0.9072 0.8764 -0.2102
H -2.6677 -0.3677 1.3938
C 3.7059 1.7078 2.6832
C 0.9817 -0.6519 -0.0888
O 0.0407 0.8564 4.1428
C 0.0945 0.2886 0.5042
C 1.8329 -4.0036 -1.4267
C -0.5625 0.4859 3.0049
C 1.4872 1.0277 2.5632
H -2.2579 2.3851 -0.1826
H -1.6369 1.9868 1.3296
O 2.6068 1.2595 1.8863
H 1.4679 -4.3492 -0.4644
C -0.3330 0.4303 -3.9184
S 2.8689 -2.5353 -1.2122
C -2.6581 0.2438 -3.4600

Rotational constants (GHz): 0.277, 0.166, 0.126

COc1noc([N+](=O)[O-])n1, C3H3N3O4:

13
COc1noc([N+](=O)[O-])n1
O 1.6185 0.6061 0.4489
H 2.6817 -1.0891 -0.1067
H 3.4763 0.0626 1.0043
O -3.6520 -0.2225 -1.0794
H 2.1904 -1.0249 1.6003
C -1.5274 0.3031 -0.4540
N -0.5574 1.1031 -0.2010
O -3.0895 1.8838 -0.9426
N 0.0570 -1.0722 0.0573
O -1.2924 -0.9891 -0.3384
C 2.5509 -0.4414 0.7567
N -2.8751 0.6909 -0.8611
C 0.4188 0.1896 0.1159

Rotational constants (GHz): 4.699, 0.782, 0.673